## Computed bonds broken and formed (isolated molecules, 298.15 K, bond dissociation enthalpies in kJ/mol, machine-learned potential, ±3 kJ/mol)

O=C(Cc1ccc(Cl)cc1)C(=O)C[N+](=O)[O-] + chlorine, ClCl → O=C(Cl)C[N+](=O)[O-] + O=C(Cl)Cc1ccc(Cl)cc1: ΔH -140 kJ/mol
  broken: C-C in O=C(Cc1ccc(Cl)cc1)C(=O)C[N+](=O)[O-] 315, Cl-Cl in chlorine, ClCl 242
  formed: C-Cl in O=C(Cl)C[N+](=O)[O-] 345, C-Cl in O=C(Cl)Cc1ccc(Cl)cc1 352